**Electron affinities of radicals (calculated, gas phase, 298.15 K, ±2 kJ/mol)**

| radical | anion | electron affinity (kJ/mol) |
| --- | --- | --- |
| O=C1OC[C]1c1ccccc1 | O=C1OC[C-]1c1ccccc1 | 208.6 |
| CC[C]1CC(C(N)=O)OC1=O | CC[C-]1CC(C(N)=O)OC1=O | 188.0 |
| CCC1C[C](C(N)=O)OC1=O | CCC1C[C-](C(N)=O)OC1=O | 152.3 |
| CCC1CC(C([NH])=O)OC1=O | CCC1CC(C([NH-])=O)OC1=O | 334.9 |
| [CH2]C(=O)CP(C)C | [CH2-]C(=O)CP(C)C | 197.4 |
| CC(=O)[CH]P(C)C | CC(=O)[CH-]P(C)C | 198.7 |
| C=CC1CCN(C[O])C(=O)C1 | C=CC1CCN(C[O-])C(=O)C1 | 240.4 |
| C=CC1[CH]C(=O)N(CO)CC1 | C=CC1[CH-]C(=O)N(CO)CC1 | 182.0 |
| [C]#Cc1ccc2cc(CCO)c3c(c2c1)CCCC3 | [C-]#Cc1ccc2cc(CCO)c3c(c2c1)CCCC3 | 315.3 |
| C#Cc1ccc2cc(CC[O])c3c(c2c1)CCCC3 | C#Cc1ccc2cc(CC[O-])c3c(c2c1)CCCC3 | 228.3 |
| C=C(C)[CH]C(=O)NCSC | C=C(C)[CH-]C(=O)NCSC | 168.2 |
| C=C(C)CC(=O)[N]CSC | C=C(C)CC(=O)[N-]CSC | 295.0 |
| N#Cc1oc(F)cc1C[NH] | N#Cc1oc(F)cc1C[NH-] | 150.3 |
| [NH]CNCc1ccccc1 | [NH-]CNCc1ccccc1 | 105.7 |
| NC[N]Cc1ccccc1 | NC[N-]Cc1ccccc1 | 113.2 |
| O=C([CH]Cl)CBr | O=C([CH-]Cl)CBr | 235.7 |
| O=C([CH]Br)CCl | O=C([CH-]Br)CCl | 242.5 |